Computed reaction thermochemistry (gas phase, 298.15 K, ±2 kJ/mol)

reaction,type,reaction enthalpy (kJ/mol)
C=C(COC)C1CC1 + water (O) -> COCC(CO)C1CC1,addition of water to the C=C bond,-40